Conformers of C1CC[C@@H]2OCCC[C@@H]2NC1 (computed, gas phase, atoms numbered as in the SMILES, hydrogens last, ±0.1 kcal/mol)

conformer: shape, energy above the lowest (kcal/mol)
- 1: C3 on C4 axial; N10 on C9 equatorial, 0.00
- 2: differs in other angles, 0.91
- 3: differs in other angles, 2.14
- 4: differs in other angles, 3.68